## Computed acidities of CC(C=NO)(c1nc(S)n[nH]1)S(N)(=O)=O (isolated molecules, 298.15 K, from a machine-learned potential, ±0.03 eV)

ion formed: atom | deprotonation enthalpy (eV)
- CC(C=NO)(c1nc(S)n[nH]1)S([NH-])(=O)=O: N | 14.039
- CC(C=NO)(c1nc(S)n[n-]1)S(N)(=O)=O: N | 14.075
- CC(C=NO)(c1nc([S-])n[nH]1)S(N)(=O)=O: S | 14.339
- CC(C=N[O-])(c1nc(S)n[nH]1)S(N)(=O)=O: O | 14.489